**Computed conformers (isolated molecules, atoms numbered as in the SMILES, hydrogens last, from a machine-learned potential, ±0.4 kJ/mol)**

**C=C[C@@H](F)OC(=O)Cc1ccncc1**

conformer  shape                                                                                    ΔE (kJ/mol)
1          C1-C2-C3-F4 121°; C2-C3-O5-C6 157°; C3-O5-C6-O7 1°; O5-C6-C8-C9 83°; C6-C8-C9-C10 80°    0.00
2          C1-C2-C3-F4 -134°; C2-C3-O5-C6 151°; C3-O5-C6-O7 -1°; O5-C6-C8-C9 64°; C6-C8-C9-C10 80°  0.39
3          C1-C2-C3-F4 5°; C2-C3-O5-C6 156°; C3-O5-C6-O7 -1°; O5-C6-C8-C9 78°; C6-C8-C9-C10 -98°    0.82
4          C1-C2-C3-F4 120°; C2-C3-O5-C6 159°; C3-O5-C6-O7 -3°; O5-C6-C8-C9 177°; C6-C8-C9-C10 77°  1.54

**C=C[C@@H](F)OC(C)=O**

conformer  shape                                                  ΔE (kJ/mol)
1          C1-C2-C3-F4 118°; C2-C3-O5-C6 157°; C3-O5-C6-C7 176°   0.00
2          C1-C2-C3-F4 -129°; C2-C3-O5-C6 158°; C3-O5-C6-C7 177°  2.38
3          C1-C2-C3-F4 2°; C2-C3-O5-C6 87°; C3-O5-C6-C7 177°      6.10
4          C1-C2-C3-F4 130°; C2-C3-O5-C6 -57°; C3-O5-C6-C7 -179°  11.24
5          C1-C2-C3-F4 15°; C2-C3-O5-C6 -58°; C3-O5-C6-C7 -178°   16.44

**C=C[C@@H](N)OC(=O)CC(F)F**

conformer  shape                                                                                    ΔE (kJ/mol)
1          C1-C2-C3-N4 18°; C2-C3-N4-H16 -176°; C2-C3-O5-C6 165°; C3-O5-C6-O7 0°; O5-C6-C8-C9 142°  0.00
2          C1-C2-C3-N4 125°; C2-C3-N4-H16 57°; C2-C3-O5-C6 168°; C3-O5-C6-O7 -2°; O5-C6-C8-C9 -43°  5.62
3          C1-C2-C3-N4 15°; C2-C3-N4-H16 60°; C2-C3-O5-C6 81°; C3-O5-C6-O7 -1°; O5-C6-C8-C9 151°    5.67
4          C1-C2-C3-N4 -120°; C2-C3-N4-H16 59°; C2-C3-O5-C6 87°; C3-O5-C6-O7 1°; O5-C6-C8-C9 131°   6.52
5          C1-C2-C3-N4 136°; C2-C3-N4-H16 179°; C2-C3-O5-C6 85°; C3-O5-C6-O7 1°; O5-C6-C8-C9 151°   8.31

**C=C[C@@H](N)OC(=O)CCCl**

conformer  shape                                                                                      ΔE (kJ/mol)
1          C1-C2-C3-N4 17°; C2-C3-N4-H15 -177°; C2-C3-O5-C6 163°; C3-O5-C6-O7 4°; O5-C6-C8-C9 40°     0.00
2          C1-C2-C3-N4 13°; C2-C3-N4-H15 -177°; C2-C3-O5-C6 81°; C3-O5-C6-O7 -1°; O5-C6-C8-C9 -179°   4.33
3          C1-C2-C3-N4 15°; C2-C3-N4-H15 -178°; C2-C3-O5-C6 80°; C3-O5-C6-O7 0°; O5-C6-C8-C9 140°     4.33
4          C1-C2-C3-N4 -125°; C2-C3-N4-H15 -177°; C2-C3-O5-C6 167°; C3-O5-C6-O7 0°; O5-C6-C8-C9 -92°  4.68
5          C1-C2-C3-N4 -124°; C2-C3-N4-H15 -178°; C2-C3-O5-C6 90°; C3-O5-C6-O7 0°; O5-C6-C8-C9 144°   4.82

**C=C[C@@H](N)OC(=O)CCOC**

conformer  shape                                                                                       ΔE (kJ/mol)
1          C1-C2-C3-N4 13°; C2-C3-N4-H16 61°; C2-C3-O5-C6 83°; C3-O5-C6-O7 -2°; O5-C6-C8-C9 -139°      0.00
2          C1-C2-C3-N4 -121°; C2-C3-N4-H16 -178°; C2-C3-O5-C6 98°; C3-O5-C6-O7 -1°; O5-C6-C8-C9 -137°  1.97
3          C1-C2-C3-N4 -126°; C2-C3-N4-H16 60°; C2-C3-O5-C6 166°; C3-O5-C6-O7 0°; O5-C6-C8-C9 170°     2.74
4          C1-C2-C3-N4 -119°; C2-C3-N4-H16 61°; C2-C3-O5-C6 92°; C3-O5-C6-O7 0°; O5-C6-C8-C9 -179°     3.08
5          C1-C2-C3-N4 137°; C2-C3-N4-H16 180°; C2-C3-O5-C6 88°; C3-O5-C6-O7 0°; O5-C6-C8-C9 -43°      5.27

**C=C[C@@H](N)OC(=O)COC**

conformer  shape                                                                                                                      ΔE (kJ/mol)
1          C1-C2-C3-N4 18°; C2-C3-N4-H15 59°; C2-C3-O5-C6 166°; C3-O5-C6-O7 1°; O5-C6-C8-O9 -8°                                       0.00
2          C1-C2-C3-N4 137°; C2-C3-N4-H15 58°; C2-C3-O5-C6 87°; C3-O5-C6-O7 3°; O5-C6-C8-O9 19°                                       7.73
3          C1-C2-C3-N4 137°; C2-C3-N4-H15 -180°; C2-C3-O5-C6 86°; C3-O5-C6-O7 2°; O5-C6-C8-O9 -17°                                    8.50
4          C1-C2-C3-N4 -146°; C2-C3-N4-H15 65°; C2-C3-O5-C6 -71°; C3-O5-C6-O7 -1°; O5-C6-C8-O9 178°; hydrogen bond N4-H···O7 2.25 Å   9.38
5          C1-C2-C3-N4 -144°; C2-C3-N4-H15 64°; C2-C3-O5-C6 -72°; C3-O5-C6-O7 -1°; O5-C6-C8-O9 -180°; hydrogen bond N4-H···O7 2.25 Å  10.20